# Isomers, computed (gas phase, 298.15 K)

## C8H16N2S (±2 kJ/mol)

isomer: relative enthalpy (kJ/mol)
C=C[C@@H](N/C=C\SC)N(C)C: 166.7
NC[C@@H]1C[C@H]2CCSC[C@@H]2N1: 0.0

## C11H17N5O2S (±3 kJ/mol)

O/N=C/[C@@H]1CN[C@@]2(OCn3nccn3)CCS[C@H]2C1: 136.6
CC(=O)[C@@]1([C@H](O)c2nnn[nH]2)NCC[C@H]2CCS[C@@H]21: 0.0

## C15H27FN2O5S (±1.4 kJ/mol)

CC(=O)N[C@@]1([C@@H](C)CCO)C[C@@]2(S(N)(=O)=O)C[C@H](C)[C@@H]2C[C@@]1(O)F: 114.7
CC(=O)N[C@@]1([C@H](C)CCO)C[C@@]2(S(N)(=O)=O)C[C@@H](C)[C@@H]2C[C@@]1(O)F: 85.5
CC(=O)N[C@@]1([C@@H](C)CCO)C[C@@]2(S(N)(=O)=O)C[C@H](C)[C@H]2C[C@]1(O)F: 15.2
CC(=O)N[C@@]1([C@@H](C)CCO)C[C@]2(S(N)(=O)=O)C[C@@H](C)[C@@H]2C[C@]1(O)F: 0.0

## C8H8ClN (±1.9 kJ/mol)

Clc1ccc([C@@H]2CN2)cc1: 4.4
Cl[C@@H]1C[C@H]1c1ccncc1: 3.4
N#CC[C@H]1C=C[C@@H](Cl)C=C1: 0.0

## C12H12F2O2 (±3 kJ/mol)

COc1ccc(/C=C/[C@@H](C=O)C(F)F)cc1: 102.0
O=C1[C@@H](Oc2ccccc2)CC[C@@H]1C(F)F: 19.9
O=C(/C=C/Cc1ccccc1)OCC(F)F: 9.3
O=C(CCC(=O)C(F)F)Cc1ccccc1: 3.5
O=C(/C=C(\O)C(F)F)CCc1ccccc1: 0.0

## C18H21NO2S2 (±1.4 kJ/mol)

O=S(=O)(N[C@@]12CC[C@H]1CCCSC2)c1ccc2ccccc2c1: 9.9
O=S(=O)(N[C@@]12CC[C@@H]1CCCSC2)c1ccc2ccccc2c1: 0.0